Bonds broken and formed (calculated, gas phase, 298.15 K, bond dissociation enthalpies in kcal/mol, ±0.5 kcal/mol):

c1ccc2c(c1)CC2 + O (water) → OC1Cc2ccccc21 + [H][H] (hydrogen): ΔH 18.8 kcal/mol
  broken: C-H in c1ccc2c(c1)CC2 92.8, O-H in O (water) 118.6
  formed: C-O in OC1Cc2ccccc21 88.5, H-H in [H][H] (hydrogen) 104.1

c1ccc2c(c1)CCO2 + ClCl (chlorine) → ClC1COc2ccccc21 + Cl (hydrogen chloride): ΔH -29.7 kcal/mol
  broken: C-H in c1ccc2c(c1)CCO2 85.3, Cl-Cl in ClCl (chlorine) 57.8
  formed: C-Cl in ClC1COc2ccccc21 69.8, H-Cl in Cl (hydrogen chloride) 103.0

c1ccc2c(c1)CNCC2CSc1cc2cnccc2[nH]1 + CCl (chloromethane) → C (methane) + ClC1NCc2ccccc2C1CSc1cc2cnccc2[nH]1: ΔH -8.7 kcal/mol
  broken: H-C in c1ccc2c(c1)CNCC2CSc1cc2cnccc2[nH]1 92.2, C-Cl in CCl (chloromethane) 83.6
  formed: H-C in C (methane) 104.7, C-Cl in ClC1NCc2ccccc2C1CSc1cc2cnccc2[nH]1 79.8